Acidities (computed, isolated molecules, 298.15 K, machine-learned potential, ±0.019 eV)

**Sc1ccnnc1**

ion formed,atom,deprotonation enthalpy (eV)
[S-]c1ccnnc1,S,14.085

**[N-]=[N+]=CC=CCS**

ion formed,atom,deprotonation enthalpy (eV)
[N-]=[N+]=CC=CC[S-],S,15.106

**C=CC1(S)CC1**

ion formed,atom,deprotonation enthalpy (eV)
C=CC1([S-])CC1,S,15.156

**COCC(=O)OC(C)=O**

ion formed,atom,deprotonation enthalpy (eV)
[CH2-]C(=O)OC(=O)COC,C,15.257
CO[CH-]C(=O)OC(C)=O,C,15.295

**Nc1nnc(N)o1**

ion formed,atom,deprotonation enthalpy (eV)
[NH-]c1nnc(N)o1,N,15.331

**OC1CCCSCCC1**

ion formed,atom,deprotonation enthalpy (eV)
[O-]C1CCCSCCC1,O,16.046